Calculated conformers of CS(=O)(=O)[C@@H]1[C@@H](F)[C@H](F)N[C@@]1(/C=N\O)C(F)(F)F (gas phase, atoms numbered as in the SMILES, hydrogens last, machine-learned potential, ±0.4 kJ/mol):

{"conformer": "1", "shape": "C1-S2-C5-C6 62°; N10-C11-C12-N13 29°; C12-N13-O14-H27 179°; N10-C11-C15-F16 59°; hydrogen bond N10-H···O14 1.98 Å", "energy_above_the_lowest_kj_per_mol": 0.00}
{"conformer": "2", "shape": "C1-S2-C5-C6 -70°; N10-C11-C12-N13 36°; C12-N13-O14-H27 -179°; N10-C11-C15-F16 62°; hydrogen bond N10-H···O14 2.05 Å", "energy_above_the_lowest_kj_per_mol": 3.77}
{"conformer": "3", "shape": "C1-S2-C5-C6 68°; N10-C11-C12-N13 35°; C12-N13-O14-H27 179°; N10-C11-C15-F16 175°; hydrogen bond N10-H···O14 2.14 Å", "energy_above_the_lowest_kj_per_mol": 7.45}
{"conformer": "4", "shape": "C1-S2-C5-C6 -77°; N10-C11-C12-N13 -47°; C12-N13-O14-H27 -172°; N10-C11-C15-F16 55°; hydrogen bond N10-H···O14 2.10 Å", "energy_above_the_lowest_kj_per_mol": 12.82}